## Geometry (computed, isolated molecules, Å, at the energy minimum)

### CC(=O)[C@H]1N[C@H]1[N+](=O)[O-], C4H6N2O3

Rotational constants (GHz): 2.489, 1.390, 1.277

15
C4H6N2O3
C 2.112 -0.052 0.499
C 0.964 0.089 -0.456
O 0.933 -0.424 -1.551
C -0.190 0.930 0.017
N -1.321 1.142 -0.890
C -1.510 0.283 0.233
N -1.602 -1.182 0.021
O -1.735 -1.595 -1.116
O -1.552 -1.861 1.036
H 2.851 -0.733 0.090
H 1.751 -0.420 1.459
H 2.566 0.925 0.673
H 0.059 1.759 0.666
H -1.160 0.562 -1.717
H -2.166 0.577 1.036

### CC(=O)[C@H]1N[C@@H]1[N+](=O)[O-], C4H6N2O3

Rotational constants (GHz): 3.610, 0.926, 0.896

15
C4H6N2O3
C -0.487 2.273 -0.476
C -0.441 1.125 0.485
O -1.126 1.055 1.482
C 0.517 0.014 0.167
N 0.830 -0.927 1.238
C -0.072 -1.348 0.209
N 0.462 -2.367 -0.720
O -0.340 -3.208 -1.099
O 1.630 -2.287 -1.049
H 0.472 2.791 -0.459
H -1.281 2.959 -0.203
H -0.634 1.903 -1.491
H 1.320 0.192 -0.534
H 0.272 -0.671 2.052
H -1.122 -1.504 0.399

### CC(=O)[C@H]1N[C@H]1c1ccccc1, C10H11NO

Rotational constants (GHz): 1.650, 0.658, 0.632

23
C10H11NO
C -2.824 -0.465 -0.993
C -1.524 -1.210 -0.891
O -0.776 -1.355 -1.836
C -1.169 -1.749 0.453
N 0.082 -2.488 0.584
C 0.022 -1.153 1.158
C 0.766 0.024 0.636
C 1.580 -0.015 -0.495
C 2.249 1.130 -0.918
C 2.117 2.322 -0.218
C 1.314 2.368 0.917
C 0.649 1.225 1.341
H -2.791 0.404 -0.334
H -2.988 -0.146 -2.017
H -3.649 -1.095 -0.660
H -1.993 -2.094 1.063
H 0.531 -2.446 -0.329
H -0.050 -1.167 2.239
H 1.693 -0.929 -1.057
H 2.876 1.085 -1.797
H 2.640 3.208 -0.550
H 1.211 3.288 1.474
H 0.034 1.258 2.231

### CC(=O)C[C@H]1N[C@@H]1B(O)O, C5H10BNO3

Rotational constants (GHz): 2.204, 0.731, 0.623

20
C5H10BNO3
C 1.968 -1.264 -0.844
C 1.447 -0.139 -1.699
O 2.185 0.602 -2.310
C -0.059 0.061 -1.738
C -0.535 0.712 -0.464
N -1.948 0.663 -0.106
C -0.965 -0.129 0.693
B -0.777 0.422 2.144
O -1.415 1.564 2.504
O 0.046 -0.226 3.011
H 3.052 -1.291 -0.892
H 1.644 -1.129 0.189
H 1.557 -2.213 -1.190
H -0.560 -0.904 -1.852
H -0.289 0.692 -2.594
H -0.073 1.669 -0.250
H -2.442 0.053 -0.747
H -0.935 -1.196 0.505
H -1.994 1.835 1.780
H 0.091 0.217 3.861

### CC(=O)C[C@H]1N[C@@H]1C(C)(C)C, C9H17NO

Rotational constants (GHz): 2.019, 0.607, 0.542

28
C9H17NO
C -3.377 -2.189 -1.086
C -2.437 -1.205 -0.439
O -2.593 -0.007 -0.543
C -1.288 -1.795 0.349
C -0.336 -0.758 0.861
N 1.025 -1.239 1.170
C 0.805 -0.312 0.045
C 1.330 1.111 0.031
C 2.834 1.061 -0.236
C 1.073 1.858 1.336
C 0.624 1.843 -1.111
H -4.194 -1.662 -1.567
H -3.765 -2.884 -0.341
H -2.834 -2.782 -1.824
H -1.708 -2.384 1.171
H -0.753 -2.510 -0.281
H -0.765 -0.030 1.536
H 1.384 -0.721 1.964
H 0.932 -0.809 -0.914
H 3.358 0.540 0.566
H 3.245 2.069 -0.314
H 3.043 0.537 -1.170
H 0.008 2.002 1.515
H 1.536 2.843 1.284
H 1.506 1.347 2.198
H 0.819 1.349 -2.064
H -0.454 1.855 -0.951
H 0.980 2.871 -1.186

### CC(=O)C[C@H]1N[C@H]1C(N)=O, C6H10N2O2

Rotational constants (GHz): 1.927, 1.033, 0.866

20
C6H10N2O2
C 0.629 -2.081 1.919
C -0.019 -1.329 0.788
O -0.159 -1.817 -0.313
C -0.465 0.087 1.097
C -1.351 0.664 0.032
N -1.354 2.096 -0.263
C -0.791 1.172 -1.248
C 0.694 1.156 -1.406
N 1.146 0.460 -2.481
O 1.435 1.744 -0.635
H 1.029 -3.023 1.559
H 1.421 -1.480 2.366
H -0.111 -2.270 2.698
H 0.441 0.687 1.209
H -0.969 0.099 2.066
H -2.331 0.211 -0.038
H -0.559 2.528 0.205
H -1.369 1.043 -2.153
H 2.136 0.291 -2.518
H 0.547 -0.237 -2.885